## Deprotonation enthalpy by substituent, computed (gas phase, 298.15 K, machine-learned potential, ±0.02 eV)

substituent: molecule; product; deprotonation enthalpy (eV)
- hydroperoxy: C=CCC(O)COO; C=CCC([O-])COO; 15.323
- methylsulfonyl: C=CCC(O)CS(C)(=O)=O; C=CCC([O-])CS(C)(=O)=O; 15.334
- hydroxymethyl: C=CCC(O)CCO; C=CCC([O-])CCO; 15.426
- nitro: C=CCC(O)C[N+](=O)[O-]; C=CCC([O-])C[N+](=O)[O-]; 15.435
- bromo: C=CCC(O)CBr; C=CCC([O-])CBr; 15.609
- chloro: C=CCC(O)CCl; C=CCC([O-])CCl; 15.690
- hydroxy: C=CCC(O)CO; C=CCC([O-])CO; 15.696
- formyl: C=CCC(O)CC=O; C=CCC([O-])CC=O; 15.736
- dimethylphosphoryl: C=CCC(O)CP(C)(C)=O; C=CCC([O-])CP(C)(C)=O; 15.806
- fluoro: C=CCC(O)CF; C=CCC([O-])CF; 15.837
- ethynyl: C#CCC(O)CC=C; C#CCC([O-])CC=C; 15.887
- aminomethyl: C=CCC(O)CCN; C=CCC([O-])CCN; 15.889
- phenyl: C=CCC(O)Cc1ccccc1; C=CCC([O-])Cc1ccccc1; 15.889
- benzyl: C=CCC(O)CCc1ccccc1; C=CCC([O-])CCc1ccccc1; 15.904
- methoxycarbonyl: C=CCC(O)CC(=O)OC; C=CCC([O-])CC(=O)OC; 15.926
- vinyl: C=CCC(O)CC=C; C=CCC([O-])CC=C; 16.009
- ethyl: C=CCC(O)CCC; C=CCC([O-])CCC; 16.086
- methyl: C=CCC(O)CC; C=CCC([O-])CC; 16.108
- cyclopropyl: C=CCC(O)CC1CC1; C=CCC([O-])CC1CC1; 16.125
- H: C=CCC(C)O; C=CCC(C)[O-]; 16.181